**Isomers, computed (gas phase, 298.15 K)**

C5H8FNO2 (±0.4 kcal/mol):

| isomer | enthalpy above the lowest of these (kcal/mol) |
| --- | --- |
| N=C(CF)OC[C@@H]1CO1 | 51.4 |
| O=C(O)[C@@H]1CCN(F)C1 | 41.4 |
| COC[C@@](O)(C#N)CF | 37.1 |
| O=C(CCCO)/N=C/F | 19.7 |
| N#C[C@@](O)(F)CCCO | 18.8 |
| CC(=O)CC(=O)NCF | 0.0 |

C8H11F3O (±0.2 kcal/mol):

| isomer | enthalpy above the lowest of these (kcal/mol) |
| --- | --- |
| CC(=O)[C@@H]1CCC[C@@H]1C(F)(F)F | 3.0 |
| CC(=O)[C@@H]1CCC[C@H]1C(F)(F)F | 0.0 |

C11H18F3N3 (±0.3 kcal/mol):

| isomer | enthalpy above the lowest of these (kcal/mol) |
| --- | --- |
| CCN(NC(F)(F)F)[C@@]1(CC)C[C@]1(C#N)CC | 0.1 |
| CCN(NC(F)(F)F)[C@@]1(CC)C[C@@]1(C#N)CC | 0.0 |

C18H27N3O2S (±0.3 kcal/mol):

| isomer | enthalpy above the lowest of these (kcal/mol) |
| --- | --- |
| C(=C\[C@@H]1CCC[C@@H](C[C@]23OCCC[C@@H]2CCO3)S1)/Cc1nnc[nH]1 | 13.4 |
| C(=C/[C@@H]1CCC[C@H](C[C@]23OCCC[C@@H]2CCO3)S1)/Cc1nnc[nH]1 | 9.1 |
| C(=C/[C@@H]1CCC[C@H](C[C@@]23OCCC[C@@H]2CCO3)S1)/Cc1nnc[nH]1 | 0.8 |
| C(=C\[C@@H]1CCC[C@@H](C[C@@]23OCCC[C@@H]2CCO3)S1)/Cc1nnc[nH]1 | 0.0 |

C6H10NO2P (±0.2 kcal/mol):

| isomer | enthalpy above the lowest of these (kcal/mol) |
| --- | --- |
| CP(C)/N=C\C=C/C(=O)O | 4.1 |
| CP(C)/N=C\C=C\C(=O)O | 1.8 |
| CP(C)/N=C/C=C\C(=O)O | 0.2 |
| CP(C)/N=C/C=C/C(=O)O | 0.0 |

C12H12O5 (±0.3 kcal/mol):

| isomer | enthalpy above the lowest of these (kcal/mol) |
| --- | --- |
| O=C(O)C[C@@H]1COC(=O)[C@H]1Oc1ccccc1 | 0.2 |
| O=C(O)C[C@@H]1COC(=O)[C@@H]1Oc1ccccc1 | 0.0 |

C6H10FNO2 (±0.2 kcal/mol):

| isomer | enthalpy above the lowest of these (kcal/mol) |
| --- | --- |
| CN(C)[C@@H](O)/C=C\C(=O)F | 1.1 |
| CN(C)[C@@H](O)/C=C/C(=O)F | 0.0 |

C17H16O (±0.3 kcal/mol):

| isomer | enthalpy above the lowest of these (kcal/mol) |
| --- | --- |
| CC(=O)/C=C\c1cccc(Cc2ccccc2)c1 | 3.1 |
| CC(=O)/C=C/c1cccc(Cc2ccccc2)c1 | 0.0 |